## Computed geometry (isolated molecules, Å, at the energy minimum)

26
C11H12O3
C -1.450 -0.403 1.623
H -1.845 1.105 -1.564
O -1.219 -2.609 3.295
H 2.417 0.711 -1.508
H 1.357 -1.316 4.398
H -1.171 2.430 0.119
H 0.603 -0.122 2.098
C -0.698 1.606 0.649
C 0.299 0.951 -1.397
H -0.335 1.917 1.627
C 1.071 -2.166 3.776
H 1.001 -3.062 4.384
C -0.903 0.778 -3.465
C -0.255 -1.890 3.115
H 0.274 0.400 -5.218
O 0.417 1.137 -0.039
H 2.414 0.349 -3.964
C 0.283 0.555 -4.149
H -2.317 -1.035 1.754
C -0.299 -0.697 2.240
H -1.842 0.792 -3.999
O -1.714 0.638 0.806
C 1.495 0.723 -2.072
C -0.909 0.972 -2.084
H 1.845 -2.287 3.018
C 1.483 0.525 -3.444
SMILES: CC(=O)/C=C/OCOc1ccccc1

16
C5H8O2S
H 0.350 2.304 2.625
C 0.319 -0.869 -1.647
O 1.413 -1.134 -2.108
H -0.715 -1.913 -3.196
H -1.522 -1.957 -1.609
C 1.235 0.343 0.243
C -0.952 -1.342 -2.305
C 0.086 1.510 1.937
S -0.827 0.222 2.815
H -0.862 0.120 -0.070
H -1.575 -0.485 -2.567
H -0.582 1.899 1.169
H 2.218 0.089 -0.128
C 0.143 -0.075 -0.413
H -0.035 0.208 3.891
O 1.304 1.081 1.363
SMILES: CC(=O)/C=C/OCS